Distorted molecules: computed positions (Å) and forces (eV/Å, ±0.009); atoms in the order of the SMILES, hydrogens last

C=C(C)[C@H]1C[C@H]1Cc1ccccc1

Energy above the relaxed shape: 8.909 eV

C1: at (-1.703, -0.553, -2.512); force (-0.261, 10.695, 6.687)
C2: at (-1.880, 0.100, -1.053); force (1.029, -0.275, -11.885)
C3: at (-1.946, 1.548, -0.807); force (8.614, -2.090, -3.826)
C4: at (-1.863, -0.761, -0.080); force (-3.133, -5.406, 9.141)
C5: at (-1.750, -2.406, -0.034); force (-0.380, 2.317, -1.982)
C6: at (-0.767, -1.544, 0.522); force (3.992, 0.047, 4.514)
C7: at (0.712, -1.446, -0.032); force (-1.468, 0.898, 7.264)
C8: at (1.412, -0.120, 0.525); force (-3.812, -6.347, -4.670)
C9: at (1.483, 0.709, -0.476); force (4.583, 9.213, 0.848)
C10: at (2.230, 2.027, -0.167); force (-2.958, -15.500, 14.805)
C11: at (2.816, 2.049, 1.241); force (-4.164, -1.992, -4.281)
C12: at (2.467, 1.087, 2.198); force (1.513, 2.016, -1.909)
C13: at (1.836, 0.008, 1.740); force (-0.161, -4.413, 6.524)
H14: at (-1.800, -1.499, -2.522); force (-0.491, -6.354, -0.869)
H15: at (-1.641, 0.256, -3.222); force (0.028, -0.783, -0.796)
H16: at (-2.748, 1.818, -0.407); force (-6.892, 2.482, 3.169)
H17: at (-1.728, 1.953, -1.819); force (-0.440, 0.618, 0.946)
H18: at (-1.070, 1.776, -0.121); force (-1.001, 0.124, -0.724)
H19: at (-2.594, -0.463, 0.769); force (1.144, -0.355, -1.121)
H20: at (-2.385, -2.980, 0.509); force (-1.939, -0.877, 2.177)
H21: at (-1.723, -2.838, -0.971); force (0.996, -0.569, -1.985)
H22: at (-0.776, -1.625, 1.806); force (0.161, 0.574, -3.731)
H23: at (0.634, -1.371, -0.993); force (-0.110, 0.281, -5.709)
H24: at (1.195, -2.345, 0.278); force (0.596, -0.561, 0.130)
H25: at (1.305, 0.744, -1.471); force (-1.431, -1.298, -2.724)
H26: at (2.405, 2.648, -0.722); force (3.235, 11.874, -10.837)
H27: at (3.291, 2.846, 1.597); force (2.138, 3.347, 0.887)
H28: at (2.897, 1.203, 3.139); force (0.302, -0.116, 1.575)
H29: at (1.675, -0.953, 2.462); force (0.310, 2.450, -1.618)

[SiH3][C@H]1C=CCC[C@H]1Cc1ccccc1

Energy above the relaxed shape: 5.306 eV

Si1: at (-2.642, -1.884, -0.011); force (-3.927, -2.733, 1.341)
C2: at (-1.014, -1.993, 0.729); force (-1.796, 6.468, 4.586)
C3: at (-0.372, -3.174, 0.602); force (7.041, -1.099, -6.133)
C4: at (0.717, -3.231, -0.296); force (-2.261, -7.084, 3.728)
C5: at (1.375, -2.289, -1.021); force (0.991, 6.983, -3.248)
C6: at (0.486, -1.003, -1.030); force (0.625, 2.722, 4.058)
C7: at (-0.199, -0.630, 0.490); force (3.389, -4.999, -2.065)
C8: at (-0.995, 0.626, 0.587); force (3.672, 0.561, 0.373)
C9: at (-0.107, 1.838, 0.352); force (3.186, 1.971, 1.857)
C10: at (-0.070, 2.703, -0.807); force (-3.414, -5.550, 2.377)
C11: at (0.775, 3.687, -0.930); force (5.054, 5.353, -2.472)
C12: at (1.775, 4.050, 0.068); force (-3.465, -2.750, 0.214)
C13: at (1.740, 3.232, 1.281); force (-0.707, 1.307, -4.646)
C14: at (0.969, 2.118, 1.399); force (-4.176, 0.302, -4.194)
H15: at (-2.612, -1.807, -1.438); force (0.021, 0.271, -0.904)
H16: at (-3.315, -3.384, 0.391); force (0.890, 1.939, -0.741)
H17: at (-3.751, -0.993, 0.612); force (1.182, -0.216, -0.510)
H18: at (-1.230, -1.977, 1.839); force (-0.522, 0.413, -0.496)
H19: at (-0.596, -4.072, 0.985); force (-1.398, -2.752, 1.672)
H20: at (1.201, -4.274, -0.462); force (-1.026, 1.435, 0.748)
H21: at (2.310, -1.887, -0.581); force (0.021, -0.953, -0.304)
H22: at (1.510, -2.477, -2.127); force (0.256, -0.408, 1.299)
H23: at (0.833, 0.014, -1.216); force (1.568, -0.410, -0.495)
H24: at (-0.297, -1.008, -1.656); force (-3.001, -0.943, -2.429)
H25: at (0.785, -0.721, 1.103); force (-1.912, 0.675, -0.329)
H26: at (-1.487, 0.573, 1.508); force (-0.623, 0.620, 1.761)
H27: at (-1.718, 0.622, -0.104); force (-2.832, -0.008, -2.856)
H28: at (-0.775, 2.381, -1.555); force (-0.059, 0.478, -0.535)
H29: at (0.856, 4.229, -2.022); force (-0.383, -1.117, 2.951)
H30: at (2.368, 4.931, -0.057); force (0.422, 0.062, 0.087)
H31: at (2.504, 3.476, 1.870); force (2.618, 0.637, 3.163)
H32: at (0.822, 1.517, 2.216); force (0.562, -1.179, 2.140)